Reaction enthalpies from bond strengths, calculated (gas phase, 298.15 K, bond dissociation enthalpies in kJ/mol, ±1.9 kJ/mol)

CC(C)COCC=O + N -> CC(C)COCC(N)=O + [H][H]: ΔH -36 kJ/mol
  broken: C-H in CC(C)COCC=O 372, N-H in N 449
  formed: C-N in CC(C)COCC(N)=O 422, H-H in [H][H] 435

[C-]#[N+]CCC + OO -> O + [C-]#[N+]CCCO: ΔH -258 kJ/mol
  broken: H-C in [C-]#[N+]CCC 427, O-O in OO 210
  formed: H-O in O 496, C-O in [C-]#[N+]CCCO 399

CC(C)CCCOO + [H][H] -> CCCC(C)C + OO: ΔH -60 kJ/mol
  broken: C-O in CC(C)CCCOO 293, H-H in [H][H] 435
  formed: C-H in CCCC(C)C 424, O-H in OO 364

C#CC=CO + O -> C#CC=C(O)O + [H][H]: ΔH 44 kJ/mol
  broken: C-H in C#CC=CO 478, O-H in O 496
  formed: C-O in C#CC=C(O)O 495, H-H in [H][H] 435

NC(=O)CC=C=O + Br -> NC(=O)CBr + C=C=O: ΔH 12 kJ/mol
  broken: C-C in NC(=O)CC=C=O 367, Br-H in Br 365
  formed: C-Br in NC(=O)CBr 277, C-H in C=C=O 443

C1Cc2[nH]nnc21 + CCl -> CC1Cc2[nH]nnc21 + Cl: ΔH -41 kJ/mol
  broken: C-H in C1Cc2[nH]nnc21 405, C-Cl in CCl 350
  formed: C-C in CC1Cc2[nH]nnc21 365, H-Cl in Cl 431